## Calculated bond dissociation enthalpy by substituent (isolated molecules, 298.15 K, machine-learned potential, ±2 kJ/mol)

substituent: molecule, product, bond dissociation enthalpy (kJ/mol)
- aminomethyl: NCc1nc2ccc(Br)cc2[nH]1, NCc1nc2[c]cc(Br)cc2[nH]1 + [H], 479
- tert-butyl: CC(C)(C)c1nc2ccc(Br)cc2[nH]1, CC(C)(C)c1nc2[c]cc(Br)cc2[nH]1 + [H], 479
- benzyl: Brc1ccc2nc(Cc3ccccc3)[nH]c2c1, Brc1c[c]c2nc(Cc3ccccc3)[nH]c2c1 + [H], 479
- acetamido: CC(=O)Nc1nc2ccc(Br)cc2[nH]1, CC(=O)Nc1nc2[c]cc(Br)cc2[nH]1 + [H], 479
- vinyl: C=Cc1nc2ccc(Br)cc2[nH]1, C=Cc1nc2[c]cc(Br)cc2[nH]1 + [H], 480
- acetoxy: CC(=O)Oc1nc2ccc(Br)cc2[nH]1, CC(=O)Oc1nc2[c]cc(Br)cc2[nH]1 + [H], 480
- methoxycarbonyl: COC(=O)c1nc2ccc(Br)cc2[nH]1, COC(=O)c1nc2[c]cc(Br)cc2[nH]1 + [H], 481
- nitro: O=[N+]([O-])c1nc2ccc(Br)cc2[nH]1, O=[N+]([O-])c1nc2[c]cc(Br)cc2[nH]1 + [H], 483